Heats of reaction (calculated, gas phase, 298.15 K, from a machine-learned potential, ±3 kJ/mol)

reaction: reaction enthalpy (kJ/mol)
- N#CCC(=S)c1ccc(F)cc1 + nitric acid, O[N+](=O)[O-] = N#CCC(=S)c1ccc(F)c([N+](=O)[O-])c1 + water, O: -90
- N#CCC(=S)c1ccc(F)cc1 + chlorine, ClCl = N#CC(Cl)C(=S)c1ccc(F)cc1 + hydrogen chloride, Cl: -90
- N#CCC(=S)c1ccc(F)cc1 + methane, C = acetonitrile, CC#N + CC(=S)c1ccc(F)cc1: -9
- N#CCC(=S)c1ccc(F)cc1 + methane, C = CCC#N + Fc1ccc(C=S)cc1: 7